## Reaction enthalpies from bond strengths (computed, gas phase, 298.15 K, bond dissociation enthalpies in kcal/mol, machine-learned potential, ±0.5 kcal/mol)

CSc1cnc(C)nc1 + chlorine, ClCl -> hydrogen chloride, Cl + CSc1cnc(CCl)nc1: ΔH -25.5 kcal/mol
  broken: H-C in CSc1cnc(C)nc1 91.1, Cl-Cl in chlorine, ClCl 57.8
  formed: H-Cl in hydrogen chloride, Cl 103.0, C-Cl in CSc1cnc(CCl)nc1 71.4